Calculated reaction enthalpies from bond strengths (isolated molecules, 298.15 K, bond dissociation enthalpies in kJ/mol, ±2 kJ/mol)

C#CCC(O)CCO + ClCl → C#CCl + OCCC(O)CCl; broken C-C in C#CCC(O)CCO 533.4, Cl-Cl in ClCl 242.0; formed C-Cl in C#CCl 458.6, C-Cl in OCCC(O)CCl 363.5; ΔH 775.4 - 822.1 = -46.7 kJ/mol

C#CCC(O)CF + OO → C#CCC(O)C(O)F + O; broken C-H in C#CCC(O)CF 424.7, O-O in OO 209.5; formed C-O in C#CCC(O)C(O)F 447.9, H-O in O 496.4; ΔH 634.2 - 944.3 = -310.1 kJ/mol

C#CCC(O)CN=[N+]=[N-] + C → CCC(O)CN=[N+]=[N-] + C#C; broken C-C in C#CCC(O)CN=[N+]=[N-] 528.7, C-H in C 438.0; formed C-C in CCC(O)CN=[N+]=[N-] 380.1, C-H in C#C 557.2; ΔH 966.7 - 937.3 = 29.4 kJ/mol

C#CCC(O)CN[N+](=O)[O-] + O → C#CCO + O=[N+]([O-])NCCO; broken C-C in C#CCC(O)CN[N+](=O)[O-] 320.3, O-H in O 496.4; formed C-O in C#CCO 337.1, C-H in O=[N+]([O-])NCCO 397.0; ΔH 816.7 - 734.1 = 82.6 kJ/mol

C=CCC(O)CC + ClCl → C=CC(Cl)C(O)CC + Cl; broken C-H in C=CCC(O)CC 366.4, Cl-Cl in ClCl 242.0; formed C-Cl in C=CC(Cl)C(O)CC 302.1, H-Cl in Cl 431.1; ΔH 608.4 - 733.2 = -124.8 kJ/mol

C=CCC(O)CC=C + Cl → C=CCC(O)CCl + C=C; broken C-C in C=CCC(O)CC=C 424.8, Cl-H in Cl 431.1; formed C-Cl in C=CCC(O)CCl 359.1, C-H in C=C 462.1; ΔH 855.9 - 821.2 = 34.7 kJ/mol